Deprotonation enthalpies of C=Cc1cnccc1S (calculated, gas phase, 298.15 K, machine-learned potential, ±0.5 kcal/mol)

| ion formed | atom | deprotonation enthalpy (kcal/mol) |
| --- | --- | --- |
| C=Cc1cnccc1[S-] | S | 329.4 |